**Computed proton affinities of CCc1ccc(N)s1 (gas phase, 298.15 K, ±0.5 kcal/mol)**

ion formed         atom  proton affinity (kcal/mol)
CCc1ccc([NH3+])s1  N     209.5